**Heats of reaction (calculated, isolated molecules, 298.15 K, ±3 kJ/mol)**

reaction	type	ΔH (kJ/mol)
C=COCC=CB(O)O + bromine, BrBr ⇌ OB(O)C=CCOC(Br)CBr	addition of bromine to the C=C bond	-120